Torsional profiles (calculated, gas phase, the rest relaxed at each angle, atoms numbered as in the SMILES, hydrogens last, from a machine-learned potential, ±0.004 eV)

Nc1ccc(-c2cncs2)cc1

C4-C5-C6-C7 angle (degrees): torsional energy (eV)
-150: 0.000
-120: 0.038
-90: 0.083
-60: 0.040
-30: 0.000
0: 0.014
30: 0.000
60: 0.040
90: 0.083
120: 0.038
150: 0.000
180: 0.014

CC(=O)c1c[nH]c2ccccc12

C1-C2-C4-C5 angle (degrees): torsional energy (eV)
-150: 0.092
-120: 0.236
-90: 0.365
-60: 0.231
-30: 0.062
0: 0.000
30: 0.062
60: 0.231
90: 0.365
120: 0.236
150: 0.092
180: 0.036

OCCl

H4-O1-C2-Cl3 angle (degrees): torsional energy (eV)
-150: 0.173
-120: 0.116
-90: 0.029
-60: 0.000
-30: 0.054
0: 0.100
30: 0.054
60: 0.000
90: 0.029
120: 0.116
150: 0.173
180: 0.184

CO[SiH2]CCl

O2-Si3-C4-Cl5 angle (degrees): torsional energy (eV)
-150: 0.065
-120: 0.101
-90: 0.041
-60: 0.000
-30: 0.068
0: 0.127
30: 0.068
60: 0.000
90: 0.041
120: 0.101
150: 0.065
180: 0.014

CO/C=N/N

C1-O2-C3-N4 angle (degrees): torsional energy (eV)
-150: 0.218
-120: 0.258
-90: 0.295
-60: 0.238
-30: 0.076
0: 0.000
30: 0.076
60: 0.238
90: 0.295
120: 0.258
150: 0.218
180: 0.225